**Bond lengths and angles (computed, gas phase, atoms numbered as in the SMILES, hydrogens last)**

CC(C)(C)NC[C@H]1CS[C@H](N)C1:

bond	length (Å)
C1-C2	1.530
C2-C3	1.525
C2-C4	1.523
C2-N5	1.472
N5-C6	1.455
C6-C7	1.526
C7-C8	1.528
C8-S9	1.823
S9-C10	1.855
C10-N11	1.442
C10-C12	1.524
C12-C7	1.522
C1-H13	1.090
C1-H14	1.090
C1-H15	1.092
C3-H16	1.090
C3-H17	1.089
C3-H18	1.089
C4-H19	1.092
C4-H20	1.089
C4-H21	1.090
N5-H22	1.014
C6-H23	1.091
C6-H24	1.098
C7-H25	1.094
C8-H26	1.087
C8-H27	1.088
C10-H28	1.089
N11-H29	1.013
N11-H30	1.011
C12-H31	1.093
C12-H32	1.091

angle	value (degrees)
C1-C2-C3	110.0
C1-C2-C4	109.4
C1-C2-N5	112.9
C3-C2-C4	109.0
C3-C2-N5	109.0
C4-C2-N5	106.3
C2-N5-C6	116.7
N5-C6-C7	110.4
C6-C7-C8	111.3
C6-C7-C12	111.8
C8-C7-C12	105.6
C7-C8-S9	105.9
C8-S9-C10	94.6
S9-C10-N11	115.4

CC(C)(C)NS(=O)(=O)C1CCCCC1:

bond	length (Å)
C1-C2	1.523
C2-C3	1.525
C2-C4	1.527
C2-N5	1.481
N5-S6	1.638
S6=O7	1.433
S6=O8	1.433
S6-C9	1.782
C9-C10	1.524
C10-C11	1.527
C11-C12	1.524
C12-C13	1.524
C13-C14	1.526
C14-C9	1.529
C1-H15	1.088
C1-H16	1.089
C1-H17	1.090
C3-H18	1.089
C3-H19	1.091
C3-H20	1.089
C4-H21	1.091
C4-H22	1.090
C4-H23	1.086
N5-H24	1.011
C9-H25	1.094
C10-H26	1.090
C10-H27	1.092
C11-H28	1.094
C11-H29	1.090
C12-H30	1.094
C12-H31	1.091
C13-H32	1.090
C13-H33	1.094
C14-H34	1.093
C14-H35	1.089

angle	value (degrees)
C1-C2-C3	109.4
C1-C2-C4	110.7
C1-C2-N5	109.9
C3-C2-C4	109.8
C3-C2-N5	105.1
C4-C2-N5	111.8
C2-N5-S6	125.4
N5-S6-O7	110.6
N5-S6-O8	105.4
N5-S6-C9	104.4
O7-S6-O8	120.5
O7-S6-C9	106.9
O8-S6-C9	108.1
S6-C9-C10	112.0

CC(C)(C)NS(=O)(=O)c1ccccc1:

bond	length (Å)
C1-C2	1.524
C2-C3	1.523
C2-C4	1.527
C2-N5	1.480
N5-S6	1.632
S6=O7	1.430
S6=O8	1.430
S6-C9	1.765
C9:C10	1.393
C10:C11	1.387
C11:C12	1.394
C12:C13	1.389
C13:C14	1.392
C14:C9	1.388
C1-H15	1.091
C1-H16	1.089
C1-H17	1.089
C3-H18	1.090
C3-H19	1.088
C3-H20	1.089
C4-H21	1.090
C4-H22	1.087
C4-H23	1.091
N5-H24	1.011
C10-H25	1.081
C11-H26	1.081
C12-H27	1.081
C13-H28	1.080
C14-H29	1.080

angle	value (degrees)
C1-C2-C3	109.5
C1-C2-C4	110.0
C1-C2-N5	105.2
C3-C2-C4	110.7
C3-C2-N5	109.9
C4-C2-N5	111.4
C2-N5-S6	125.2
N5-S6-O7	104.6
N5-S6-O8	111.6
N5-S6-C9	103.7
O7-S6-O8	120.8
O7-S6-C9	108.1
O8-S6-C9	106.8
S6-C9-C10	119.1